Computed enthalpies of isomers of C4H5NO (gas phase, 298.15 K, ±0.3 kcal/mol)

isomer: ΔH relative to the lowest isomer listed (kcal/mol)
C#CNC(C)=O (acetamidoacetylene): 0.0
C#CCC(=N)O: 2.9
NC=C=CC=O: 9.5
NC(=O)C1=CC1: 11.9
C#C/C=N\CO: 24.8
C#C[C@H](C)N=O: 58.9